Relaxed molecules, calculated positions (Å). Atoms in the order of the SMILES, hydrogens last

22
C10H12
C -5.610 -0.978 0.913
C -4.489 -0.720 1.282
C -3.182 -0.415 1.747
C -2.130 -0.214 0.927
C -0.812 0.107 1.424
C 0.291 0.324 0.672
C 0.355 0.258 -0.773
C 1.449 0.500 -1.518
C 2.813 0.874 -1.031
C 3.814 -0.262 -1.246
H -6.595 -1.201 0.583
H -3.047 -0.342 2.820
H -2.288 -0.291 -0.141
H -0.717 0.180 2.501
H 1.206 0.562 1.199
H -0.550 -0.018 -1.299
H 1.353 0.389 -2.592
H 2.793 1.154 0.021
H 3.151 1.754 -1.583
H 4.816 0.035 -0.944
H 3.850 -0.554 -2.295
H 3.527 -1.140 -0.666

Bonds of each atom but hydrogen, with their lengths:
C1: C2 1.208, H11 1.062
C2: C1 1.208, C3 1.420
C3: C2 1.420, C4 1.349, H12 1.084
C4: C3 1.349, C5 1.445, H13 1.082
C5: C4 1.445, C6 1.352, H14 1.084
C6: C5 1.352, C7 1.448, H15 1.082
C7: C6 1.448, C8 1.346, H16 1.083
C8: C7 1.346, C9 1.496, H17 1.084
C9: C8 1.496, C10 1.529, H18 1.089, H19 1.092
C10: C9 1.529, H20 1.088, H21 1.089, H22 1.091

Double bonds: C3=C4, C5=C6, C7=C8
Triple bond: C1#C2

SMILES: C#C/C=C/C=C\C=C/CC


25
C12H9NO3
O 2.379 -0.149 -0.348
C 1.906 -1.250 -0.295
O 2.592 -2.312 0.133
C 0.497 -1.589 -0.715
N 0.208 -2.895 -0.668
C -0.988 -3.316 -1.067
C -1.962 -2.446 -1.543
C -1.680 -1.092 -1.582
C -0.435 -0.643 -1.154
O -0.171 0.688 -1.253
C -0.002 1.410 -0.085
C 0.663 2.621 -0.210
C 0.828 3.420 0.911
C 0.340 3.010 2.150
C -0.324 1.796 2.255
C -0.505 0.987 1.136
H 1.994 -3.076 0.042
H -1.170 -4.381 -1.008
H -2.921 -2.825 -1.866
H -2.398 -0.365 -1.934
H 1.054 2.907 -1.175
H 1.353 4.360 0.821
H 0.481 3.631 3.023
H -0.710 1.468 3.210
H -1.029 0.046 1.222

Bonds of each atom but hydrogen, with their lengths:
O1: C2 1.199
C2: O1 1.199, O3 1.335, C4 1.509
O3: C2 1.335, H17 0.974
C4: C2 1.509, N5 1.338, C9 1.399
N5: C4 1.338, C6 1.329
C6: N5 1.329, C7 1.390, H18 1.082
C7: C6 1.390, C8 1.384, H19 1.081
C8: C7 1.384, C9 1.391, H20 1.081
C9: C4 1.399, C8 1.391, O10 1.361
O10: C9 1.361, C11 1.383
C11: O10 1.383, C12 1.387, C16 1.387
C12: C11 1.387, C13 1.386, H21 1.080
C13: C12 1.386, C14 1.393, H22 1.080
C14: C13 1.393, C15 1.388, H23 1.081
C15: C14 1.388, C16 1.393, H24 1.081
C16: C11 1.387, C15 1.393, H25 1.080

Double bond: O1=C2
Aromatic bonds: C4:N5, C4:C9, N5:C6, C6:C7, C7:C8, C8:C9, C11:C12, C11:C16, C12:C13, C13:C14, C14:C15, C15:C16

SMILES: O=C(O)c1ncccc1Oc1ccccc1


27
C13H13Cl
C -0.956 1.409 0.927
C 0.085 0.822 0.316
C 0.913 -0.192 0.997
C 0.461 -1.249 1.687
C -0.939 -1.661 1.861
C -1.228 -3.115 2.140
C -1.399 -2.107 3.232
C 0.470 1.177 -1.069
C 0.268 2.464 -1.579
C 0.606 2.779 -2.887
C 1.160 1.799 -3.699
Cl 1.588 2.186 -5.332
C 1.388 0.518 -3.219
C 1.047 0.218 -1.906
H -1.195 1.177 1.954
H -1.581 2.126 0.413
H 1.986 -0.067 0.901
H 1.197 -1.895 2.154
H -1.668 -1.131 1.266
H -0.380 -3.782 2.199
H -2.114 -3.541 1.694
H -0.665 -2.091 4.023
H -2.401 -1.841 3.531
H -0.139 3.234 -0.939
H 0.454 3.776 -3.274
H 1.823 -0.231 -3.864
H 1.216 -0.781 -1.528

Bonds of each atom but hydrogen, with their lengths:
C1: C2 1.342, H15 1.080, H16 1.081
C2: C1 1.342, C3 1.476, C8 1.481
C3: C2 1.476, C4 1.341, H17 1.085
C4: C3 1.341, C5 1.470, H18 1.085
C5: C4 1.470, C6 1.508, C7 1.513, H19 1.080
C6: C5 1.508, C7 1.496, H20 1.080, H21 1.080
C7: C5 1.513, C6 1.496, H22 1.079, H23 1.079
C8: C2 1.481, C9 1.399, C14 1.398
C9: C8 1.399, C10 1.387, H24 1.081
C10: C9 1.387, C11 1.388, H25 1.080
C11: C10 1.388, Cl12 1.732, C13 1.387
Cl12: C11 1.732
C13: C11 1.387, C14 1.389, H26 1.080
C14: C8 1.398, C13 1.389, H27 1.081

Double bonds: C1=C2, C3=C4
Aromatic bonds: C8:C9, C8:C14, C9:C10, C10:C11, C11:C13, C13:C14

SMILES: C=C(/C=C\C1CC1)c1ccc(Cl)cc1


33
C13H18OS
C 1.229 1.431 0.065
C 1.525 0.426 -1.048
C 1.434 1.131 -2.402
C 2.944 -0.116 -0.876
C 0.514 -0.739 -1.030
C -0.915 -0.423 -1.487
C -1.767 -1.517 -0.838
C -1.179 -1.647 0.568
C -1.658 -0.587 1.529
C -1.026 -0.135 2.656
C -1.774 0.849 3.357
C -2.964 1.130 2.751
S -3.179 0.200 1.330
C 0.318 -1.417 0.327
O 1.186 -1.745 1.098
H 0.213 1.824 -0.002
H 1.917 2.273 -0.008
H 1.354 0.978 1.048
H 2.186 1.919 -2.462
H 1.614 0.431 -3.220
H 0.457 1.589 -2.554
H 3.662 0.705 -0.905
H 3.191 -0.806 -1.686
H 3.052 -0.644 0.067
H 0.911 -1.529 -1.682
H -1.225 0.553 -1.109
H -1.013 -0.406 -2.571
H -1.628 -2.461 -1.369
H -2.832 -1.292 -0.842
H -1.326 -2.634 1.009
H -0.059 -0.502 2.964
H -1.442 1.327 4.266
H -3.722 1.832 3.057

Bonds of each atom but hydrogen, with their lengths:
C1: C2 1.529, H16 1.091, H17 1.090, H18 1.090
C2: C1 1.529, C3 1.529, C4 1.529, C5 1.543
C3: C2 1.529, H19 1.091, H20 1.092, H21 1.090
C4: C2 1.529, H22 1.091, H23 1.092, H24 1.086
C5: C2 1.543, C6 1.533, C14 1.530, H25 1.099
C6: C5 1.533, C7 1.531, H26 1.092, H27 1.089
C7: C6 1.531, C8 1.530, H28 1.092, H29 1.089
C8: C7 1.530, C9 1.509, C14 1.534, H30 1.091
C9: C8 1.509, C10 1.369, S13 1.724
C10: C9 1.369, C11 1.421, H31 1.079
C11: C10 1.421, C12 1.365, H32 1.079
C12: C11 1.365, S13 1.712, H33 1.077
S13: C9 1.724, C12 1.712
C14: C5 1.530, C8 1.534, O15 1.206
O15: C14 1.206

Double bond: C14=O15
Aromatic bonds: C9:C10, C9:S13, C10:C11, C11:C12, C12:S13

SMILES: CC(C)(C)[C@@H]1CC[C@H](c2cccs2)C1=O